**Reaction enthalpies from bond strengths, calculated (gas phase, 298.15 K, bond dissociation enthalpies in kJ/mol, ±2 kJ/mol)**

CCCC(=O)OC(C)=O + bromine (BrBr) → CC(=O)OC(=O)CBr + bromoethane (CCBr)
Broken: C-C in CCCC(=O)OC(C)=O 355, Br-Br in bromine (BrBr) 192
Formed: C-Br in CC(=O)OC(=O)CBr 263, C-Br in bromoethane (CCBr) 296
ΔH = 547 - 559 = -12 kJ/mol

COC(=O)CC(=O)OC(=O)CF + hydrogen ([H][H]) → COC(=O)CC(=O)OC=O + fluoromethane (CF)
Broken: C-C in COC(=O)CC(=O)OC(=O)CF 374, H-H in hydrogen ([H][H]) 435
Formed: C-H in COC(=O)CC(=O)OC=O 411, C-H in fluoromethane (CF) 423
ΔH = 809 - 834 = -25 kJ/mol